Calculated effects of one substituent (gas phase, 298.15 K, from a machine-learned potential, ±0.5 kcal/mol)

Bond dissociation enthalpy:

substituent: molecule | product | bond dissociation enthalpy (kcal/mol)
- amino: NCN1CCOC(N)C1 | NCN1[CH]COC(N)C1 + [H] | 92.5
- formyl: NCN1CCOC(C=O)C1 | NCN1[CH]COC(C=O)C1 + [H] | 93.1
- methylsulfonyl: CS(=O)(=O)C1CN(CN)CCO1 | CS(=O)(=O)C1CN(CN)[CH]CO1 + [H] | 93.7
- isopropyl: CC(C)C1CN(CN)CCO1 | CC(C)C1CN(CN)[CH]CO1 + [H] | 93.0
- ethyl: CCC1CN(CN)CCO1 | CCC1CN(CN)[CH]CO1 + [H] | 93.2

substituent: molecule | product | bond dissociation enthalpy (kcal/mol)
- formyl: O=CC1CC=CCC1 | O=CC1CC=[C]CC1 + [H] | 109.6
- vinyl: C=CC1CC=CCC1 | C=CC1CC=[C]CC1 + [H] | 109.5
- hydroxy: OC1CC=CCC1 | OC1CC=[C]CC1 + [H] | 109.4
- cyano: N#CC1CC=CCC1 | N#CC1CC=[C]CC1 + [H] | 110.0
- chloro: ClC1CC=CCC1 | ClC1CC=[C]CC1 + [H] | 110.0

Deprotonation enthalpy:

substituent: molecule | product | deprotonation enthalpy (kcal/mol)
- chloro: CCC(=O)CCl | CCC(=O)[CH-]Cl | 356.9
- tert-butyl: CCC(=O)CC(C)(C)C | CCC(=O)[CH-]C(C)(C)C | 363.5
- nitro: CCC(=O)C[N+](=O)[O-] | CCC(=O)[CH-][N+](=O)[O-] | 332.0
- fluoromethyl: CCC(=O)CCF | CCC(=O)[CH-]CF | 356.9
- 2-oxopropyl: CCC(=O)CCC(C)=O | CCC(=O)[CH-]CC(C)=O | 356.9